Computed proton affinities of CCN1CCN(C(=O)O)CC1 (gas phase, 298.15 K, from a machine-learned potential, ±0.02 eV)

| ion formed | atom | proton affinity (eV) |
| --- | --- | --- |
| CC[NH+]1CCN(C(=O)O)CC1 | N | 9.818 |
| CCN1CCN(C(O)=[OH+])CC1 | O | 9.048 |